## Calculated bond dissociation enthalpy by substituent (isolated molecules, 298.15 K, machine-learned potential, ±1.8 kJ/mol)

| substituent | molecule | product | bond dissociation enthalpy (kJ/mol) |
| --- | --- | --- | --- |
| carbamoyl | CC(C)(C)c1cccc(C(=O)CC(N)=O)c1 | CC(C)(C)c1c[c]ccc1 + NC(=O)C[C]=O | 419 |
| hydroxy | CC(C)(C)c1cccc(C(=O)CO)c1 | CC(C)(C)c1c[c]ccc1 + O=[C]CO | 423 |
| vinyl | C=CCC(=O)c1cccc(C(C)(C)C)c1 | C=CC[C]=O + CC(C)(C)c1c[c]ccc1 | 410 |
| methylthio | CSCC(=O)c1cccc(C(C)(C)C)c1 | CSC[C]=O + CC(C)(C)c1c[c]ccc1 | 413 |
| ethynyl | C#CCC(=O)c1cccc(C(C)(C)C)c1 | C#CC[C]=O + CC(C)(C)c1c[c]ccc1 | 415 |
| fluoro | CC(C)(C)c1cccc(C(=O)CF)c1 | CC(C)(C)c1c[c]ccc1 + O=[C]CF | 409 |
| isopropyl | CC(C)CC(=O)c1cccc(C(C)(C)C)c1 | CC(C)C[C]=O + CC(C)(C)c1c[c]ccc1 | 409 |
| nitro | CC(C)(C)c1cccc(C(=O)C[N+](=O)[O-])c1 | CC(C)(C)c1c[c]ccc1 + O=[C]C[N+](=O)[O-] | 418 |
| methylsulfonyl | CC(C)(C)c1cccc(C(=O)CS(C)(=O)=O)c1 | CC(C)(C)c1c[c]ccc1 + CS(=O)(=O)C[C]=O | 426 |
| methyl | CCC(=O)c1cccc(C(C)(C)C)c1 | CC[C]=O + CC(C)(C)c1c[c]ccc1 | 410 |
| ethyl | CCCC(=O)c1cccc(C(C)(C)C)c1 | CCC[C]=O + CC(C)(C)c1c[c]ccc1 | 410 |
| aminomethyl | CC(C)(C)c1cccc(C(=O)CCN)c1 | CC(C)(C)c1c[c]ccc1 + NCC[C]=O | 413 |

| substituent | molecule | product | bond dissociation enthalpy (kJ/mol) |
| --- | --- | --- | --- |
| chloro | C=CCSCCl | C=C[CH]SCCl + [H] | 353 |
| methylsulfonyl | C=CCSCS(C)(=O)=O | C=C[CH]SCS(C)(=O)=O + [H] | 356 |
| carbamoyl | C=CCSCC(N)=O | C=C[CH]SCC(N)=O + [H] | 349 |
| methyl | C=CCSCC | C=C[CH]SCC + [H] | 343 |
| methoxy | C=CCSCOC | C=C[CH]SCOC + [H] | 350 |
| benzyl | C=CCSCCc1ccccc1 | C=C[CH]SCCc1ccccc1 + [H] | 348 |
| methylthio | C=CCSCSC | C=C[CH]SCSC + [H] | 351 |
| aminomethyl | C=CCSCCN | C=C[CH]SCCN + [H] | 348 |
| acetamido | C=CCSCNC(C)=O | C=C[CH]SCNC(C)=O + [H] | 348 |
| ethyl | C=CCSCCC | C=C[CH]SCCC + [H] | 344 |
| hydroxy | C=CCSCO | C=C[CH]SCO + [H] | 362 |
| mercapto | C=CCSCS | C=C[CH]SCS + [H] | 352 |

| substituent | molecule | product | bond dissociation enthalpy (kJ/mol) |
| --- | --- | --- | --- |
| chloro | CC(C)COCCl | CC(C)C[O] + [CH2]Cl | 362 |
| hydroxy | CC(C)COCO | CC(C)C[O] + [CH2]O | 373 |
| cyclopropyl | CC(C)COCC1CC1 | CC(C)C[O] + [CH2]C1CC1 | 347 |
| formyl | CC(C)COCC=O | CC(C)C[O] + [CH2]C=O | 321 |
| ethyl | CCCOCC(C)C | [CH2]CC + CC(C)C[O] | 360 |
| fluoro | CC(C)COCF | CC(C)C[O] + [CH2]F | 393 |
| aminomethyl | CC(C)COCCN | CC(C)C[O] + [CH2]CN | 364 |
| H | COCC(C)C | [CH3] + CC(C)C[O] | 349 |
| propargyl | C#CCCOCC(C)C | C#CC[CH2] + CC(C)C[O] | 363 |
| ethynyl | C#CCOCC(C)C | C#C[CH2] + CC(C)C[O] | 301 |
| methylthio | CSCOCC(C)C | [CH2]SC + CC(C)C[O] | 332 |
| 4-nitrophenyl | CC(C)COCc1ccc([N+](=O)[O-])cc1 | CC(C)C[O] + [CH2]c1ccc([N+](=O)[O-])cc1 | 303 |